# Conformers of CN(c1nnn[nH]1)[C@H]1C[C@H]1NC(=O)Nc1ccccc1, computed (gas phase, atoms numbered as in the SMILES, hydrogens last, from a machine-learned potential, ±0.4 kJ/mol)

conformer: shape | energy above the lowest (kJ/mol)
1: C1-N2-C3-N4 -14°; C1-N2-C8-C9 68°; C9-C10-N11-C12 174°; C10-N11-C12-O13 -13°; N11-C12-N14-C15 172°; hydrogen bond N7-H···O13 1.84 Å | 0.0
2: C1-N2-C3-N4 -15°; C1-N2-C8-C9 69°; C9-C10-N11-C12 169°; C10-N11-C12-O13 1°; N11-C12-N14-C15 175°; hydrogen bond N7-H···O13 1.88 Å | 0.3
3: C1-N2-C3-N4 159°; C1-N2-C8-C9 61°; C9-C10-N11-C12 -174°; C10-N11-C12-O13 146°; N11-C12-N14-C15 -178°; hydrogen bond N14-H···N4 2.02 Å | 9.4
4: C1-N2-C3-N4 174°; C1-N2-C8-C9 72°; C9-C10-N11-C12 -76°; C10-N11-C12-O13 10°; N11-C12-N14-C15 -179°; hydrogen bond N11-H···N4 2.13 Å | 13.7
5: C1-N2-C3-N4 -10°; C1-N2-C8-C9 74°; C9-C10-N11-C12 -94°; C10-N11-C12-O13 -13°; N11-C12-N14-C15 177° | 16.8